Computed reaction thermochemistry (gas phase, 298.15 K, from a machine-learned potential, ±0.02 eV)

reaction: ΔH (eV)
CSSCC1CO1 + [H][H] (hydrogen) → CS (methanethiol) + SCC1CO1: -0.201
CSSCC1CO1 + ClCl (chlorine) → ClCSSCC1CO1 + Cl (hydrogen chloride): -1.180
CSSCC1CO1 + ClCl (chlorine) → CSSCC1(Cl)CO1 + Cl (hydrogen chloride): -1.342
CSSCC1CO1 + C (methane) → CC1CO1 (methyloxirane) + CSSC (dimethyl disulfide): 0.148
CSSCC1CO1 + O (water) → CSSCC(O)CO: -1.026
Cc1nccnn1 + ClCl (chlorine) → Cc1nncc(Cl)n1 + Cl (hydrogen chloride): -1.322
Cc1nccnn1 + ClCl (chlorine) → ClCc1nccnn1 + Cl (hydrogen chloride): -1.055
Cc1nccnn1 + ClCl (chlorine) → Cc1ncc(Cl)nn1 + Cl (hydrogen chloride): -1.232
Cc1nccnn1 + O[N+](=O)[O-] (nitric acid) → Cc1nncc([N+](=O)[O-])n1 + O (water): -1.069
Cc1nccnn1 + O[N+](=O)[O-] (nitric acid) → Cc1ncc([N+](=O)[O-])nn1 + O (water): -1.029
OB(O)c1c[nH]cn1 + ClCl (chlorine) → OB(O)c1nc[nH]c1Cl + Cl (hydrogen chloride): -1.105
OB(O)c1c[nH]cn1 + ClCl (chlorine) → OB(O)c1c[nH]c(Cl)n1 + Cl (hydrogen chloride): -0.888
OB(O)c1c[nH]cn1 + O[N+](=O)[O-] (nitric acid) → O=[N+]([O-])c1[nH]cnc1B(O)O + O (water): -1.055
OB(O)c1c[nH]cn1 + O[N+](=O)[O-] (nitric acid) → O=[N+]([O-])c1nc(B(O)O)c[nH]1 + O (water): -1.134
ClCC1=NCCO1 + [H][H] (hydrogen) → ClCC1NCCO1: -0.592
ClCC1=NCCO1 + ClCl (chlorine) → ClCC1=NCC(Cl)O1 + Cl (hydrogen chloride): -1.368
ClCC1=NCCO1 + O (water) → OCC1=NCCO1 + Cl (hydrogen chloride): 0.101
ClCC1=NCCO1 + ClCl (chlorine) → ClCC1=NC(Cl)CO1 + Cl (hydrogen chloride): -1.319
ClCC1=NCCO1 + C (methane) → CC1=NCCO1 + CCl (chloromethane): -0.014
CC(C)(CO)CBr + ClCl (chlorine) → CC(C)(CO)C(Cl)Br + Cl (hydrogen chloride): -1.107
CC(C)(CO)CBr + ClCl (chlorine) → CC(C)(CBr)C(O)Cl + Cl (hydrogen chloride): -1.418
CC(C)(CO)CBr → CC(C)(C=O)CBr + [H][H] (hydrogen): 0.813
CC(C)(CO)CBr + C (methane) → CC (ethane) + CC(CO)CBr: 0.243
CC(C)(CO)CBr + N (ammonia) → CC(C)(CN)CO + Br (hydrogen bromide): 0.178
CC(C)(CO)CBr + Cl (hydrogen chloride) → CC(C)(CO)CCl + Br (hydrogen bromide): 0.112
Cc1snnc1O + ClCl (chlorine) → Oc1nnsc1CCl + Cl (hydrogen chloride): -1.082
NNC(F)(F)C1CO1 + C (methane) → CC1CO1 (methyloxirane) + NNC(F)F: 0.263
NNC(F)(F)C1CO1 + ClCl (chlorine) → NNC(F)(F)C1OC1Cl + Cl (hydrogen chloride): -1.167
NNC(F)(F)C1CO1 + ClCl (chlorine) → NNC(F)(F)C1(Cl)CO1 + Cl (hydrogen chloride): -1.189
NNC(F)(F)C1CO1 + O (water) → NNC(F)(F)C(O)CO: -0.960
CSCC(C)(C)C(N)=O + C (methane) → CC(C)(C)C(N)=O + CSC (dimethyl sulfide): 0.160
CSCC(C)(C)C(N)=O + ClCl (chlorine) → CSCC(C)(CCl)C(N)=O + Cl (hydrogen chloride): -1.207
CSCC(C)(C)C(N)=O + OO (hydrogen peroxide) → CS(=O)CC(C)(C)C(N)=O + O (water): -2.371
CSCC(C)(C)C(N)=O + C (methane) → CC (ethane) + CSCC(C)C(N)=O: 0.144
CSCC(C)(C)C(N)=O + O (water) → CSCC(C)(C)C(=O)O + N (ammonia): 0.040
CSCC(C)(C)C(N)=O + ClCl (chlorine) → CSC(Cl)C(C)(C)C(N)=O + Cl (hydrogen chloride): -1.292